Reaction thermochemistry, calculated (isolated molecules, 298.15 K, from a machine-learned potential, ±3 kJ/mol):

| reaction | type | reaction enthalpy (kJ/mol) |
| --- | --- | --- |
| CC(=O)C(O)C(N)=O + ClCl → NC(=O)C(O)C(=O)CCl + Cl | chlorination of a saturated carbon | -97.8 |
| CC(=O)C(O)C(N)=O + CN → CN=C(C)C(O)C(N)=O + O | imine formation with methylamine | -9.3 |